Molecules relaxed and distorted: calculated positions (Å); atoms in the order of the SMILES, hydrogens last

## NCCSCCCO

Relaxed:
atom,x (Å),y (Å),z (Å)
N1,0.955,0.983,2.040
C2,2.003,0.134,1.476
C3,1.468,-0.705,0.328
S4,1.145,0.182,-1.214
C5,-0.383,1.105,-0.875
C6,-1.606,0.276,-0.507
C7,-2.020,-0.762,-1.539
O8,-1.206,-1.923,-1.528
H9,1.346,1.600,2.741
H10,0.267,0.412,2.515
H11,2.446,-0.547,2.214
H12,2.799,0.779,1.105
H13,0.573,-1.254,0.625
H14,2.215,-1.450,0.047
H15,-0.564,1.635,-1.813
H16,-0.172,1.835,-0.099
H17,-2.436,0.975,-0.367
H18,-1.456,-0.223,0.452
H19,-3.030,-1.109,-1.324
H20,-2.033,-0.309,-2.537
H21,-0.313,-1.632,-1.746

0.303 eV higher:
atom,x (Å),y (Å),z (Å)
N1,0.972,0.985,2.034
C2,1.979,0.138,1.466
C3,1.466,-0.678,0.333
S4,1.128,0.239,-1.209
C5,-0.350,1.116,-0.858
C6,-1.591,0.290,-0.489
C7,-2.005,-0.774,-1.529
O8,-1.220,-1.954,-1.542
H9,1.322,1.564,2.754
H10,0.258,0.413,2.517
H11,2.457,-0.525,2.180
H12,2.809,0.758,1.079
H13,0.589,-1.255,0.619
H14,2.240,-1.488,0.041
H15,-0.573,1.629,-1.820
H16,-0.160,1.854,-0.065
H17,-2.450,0.994,-0.361
H18,-1.475,-0.210,0.480
H19,-2.992,-1.119,-1.338
H20,-2.032,-0.271,-2.533
H21,-0.291,-1.638,-1.779

## CN(C)[C@](N)(C#N)CS

0.271 eV higher:
atom,x (Å),y (Å),z (Å)
C1,0.891,1.614,-0.569
N2,0.983,0.223,-0.428
C3,1.919,-0.113,0.703
C4,-0.310,-0.438,-0.280
N5,-0.102,-1.862,-0.302
C6,-1.147,-0.001,-1.478
N7,-1.866,0.236,-2.346
C8,-1.066,-0.109,0.991
S9,-2.713,-0.893,1.140
H10,0.252,1.916,-1.433
H11,1.892,2.020,-0.899
H12,0.559,2.195,0.316
H13,1.901,-1.188,0.867
H14,2.894,0.211,0.390
H15,1.657,0.405,1.602
H16,0.315,-2.147,-1.163
H17,-1.008,-2.356,-0.183
H18,-0.505,-0.414,1.815
H19,-1.191,0.973,1.063
H20,-3.295,-0.330,0.091

Relaxed:
atom,x (Å),y (Å),z (Å)
C1,0.908,1.652,-0.599
N2,0.976,0.212,-0.406
C3,1.887,-0.108,0.686
C4,-0.323,-0.450,-0.289
N5,-0.097,-1.878,-0.302
C6,-1.149,-0.023,-1.457
N7,-1.841,0.256,-2.341
C8,-1.098,-0.084,0.991
S9,-2.709,-0.889,1.163
H10,0.253,1.898,-1.432
H11,1.908,2.008,-0.839
H12,0.566,2.193,0.293
H13,1.884,-1.177,0.869
H14,2.888,0.200,0.391
H15,1.635,0.417,1.617
H16,0.318,-2.149,-1.184
H17,-0.977,-2.365,-0.189
H18,-0.516,-0.429,1.843
H19,-1.218,0.995,1.060
H20,-3.295,-0.280,0.125

## COC/C=C\C=N\CCl

Relaxed:
atom,x (Å),y (Å),z (Å)
C1,-1.706,-2.108,-0.931
O2,-1.046,-0.932,-0.516
C3,-1.944,0.143,-0.421
C4,-1.303,1.415,0.018
C5,-0.036,1.690,0.359
C6,1.097,0.774,0.397
N7,2.243,1.224,0.746
C8,3.305,0.258,0.749
Cl9,3.866,-0.013,2.426
H10,-2.478,-2.398,-0.214
H11,-0.959,-2.894,-0.992
H12,-2.168,-1.973,-1.914
H13,-2.751,-0.101,0.285
H14,-2.426,0.316,-1.394
H15,-2.009,2.237,0.058
H16,0.208,2.704,0.651
H17,0.936,-0.268,0.130
H18,4.159,0.649,0.207
H19,3.014,-0.719,0.361

1.264 eV higher:
atom,x (Å),y (Å),z (Å)
C1,-1.642,-2.112,-0.970
O2,-1.059,-0.931,-0.588
C3,-1.941,0.029,-0.385
C4,-1.271,1.386,-0.017
C5,-0.055,1.729,0.306
C6,1.114,0.787,0.390
N7,2.290,1.267,0.760
C8,3.272,0.309,0.753
Cl9,3.855,-0.025,2.456
H10,-2.459,-2.411,-0.229
H11,-0.978,-2.902,-0.938
H12,-2.191,-1.961,-1.921
H13,-2.721,-0.080,0.238
H14,-2.457,0.404,-1.353
H15,-2.018,2.279,0.050
H16,0.159,2.686,0.632
H17,0.812,-0.241,0.114
H18,4.131,0.678,0.223
H19,2.991,-0.732,0.373

## C=C[C@H](O)CC(=O)CBr

Relaxed:
atom,x (Å),y (Å),z (Å)
C1,-1.322,-0.262,2.884
C2,-0.235,-0.217,2.118
C3,-0.135,0.560,0.842
O4,-1.348,1.242,0.611
C5,0.193,-0.378,-0.317
C6,0.408,0.350,-1.618
O7,0.126,1.519,-1.774
C8,0.979,-0.444,-2.771
Br9,2.869,-0.749,-2.437
H10,-1.334,-0.848,3.791
H11,-2.210,0.290,2.616
H12,0.654,-0.770,2.396
H13,0.686,1.281,0.936
H14,-1.198,1.787,-0.167
H15,-0.638,-1.076,-0.458
H16,1.078,-0.979,-0.099
H17,0.904,0.121,-3.692
H18,0.523,-1.426,-2.859

1.534 eV higher:
atom,x (Å),y (Å),z (Å)
C1,-1.375,-0.297,2.910
C2,-0.200,-0.230,2.034
C3,-0.054,0.561,0.812
O4,-1.363,1.178,0.604
C5,0.225,-0.340,-0.343
C6,0.413,0.299,-1.677
O7,0.156,1.540,-1.767
C8,1.006,-0.432,-2.739
Br9,2.891,-0.826,-2.458
H10,-1.361,-0.822,3.762
H11,-2.199,0.301,2.646
H12,0.578,-0.689,2.372
H13,0.721,1.238,0.984
H14,-1.262,1.784,-0.098
H15,-0.623,-1.061,-0.470
H16,1.126,-0.919,-0.069
H17,0.901,0.111,-3.729
H18,0.548,-1.452,-2.890